Torsional profiles, calculated (gas phase, the rest relaxed at each angle, atoms numbered as in the SMILES, hydrogens last, ±0.004 eV)

**CC(=O)Nc1cc(=O)[nH]c(=O)[nH]1**

C2-N4-C5-C6 angle (degrees),relative energy (eV)
0,0.238
60,0.334
120,0.189
180,0.000
240,0.189
300,0.334

**C=C=CC[SiH3]**

C2-C3-C4-Si5 angle (degrees),relative energy (eV)
0,0.019
60,0.048
120,0.006
180,0.117
240,0.006
300,0.048

**C#C[C@H]1C=C[C@@H](OC)C=C1**

C5-C6-O7-C8 angle (degrees),relative energy (eV)
0,0.215
60,0.000
120,0.208
180,0.082
240,0.104
300,0.074

**CC(=O)OC1=CC1**

C1-C2-O4-C5 angle (degrees),relative energy (eV)
0,0.143
60,0.252
120,0.206
180,0.002
240,0.206
300,0.252

**C#CC[C@@](C)(O)C#N**

C2-C3-C4-C5 angle (degrees),relative energy (eV)
0,0.268
60,0.061
120,0.277
180,0.000
240,0.221
300,0.078

**NCc1cccnc1**

N1-C2-C3-C4 angle (degrees),relative energy (eV)
0,0.027
60,0.010
120,0.018
180,0.029
240,0.018
300,0.010